**Enthalpies of isomers (calculated, gas phase, 298.15 K)**

C12H18N4 (±0.03 eV):

{"isomer": "NCc1cnc(/N=C\\C2CCCCC2)cn1", "delta_h_relative_to_the_lowest_isomer_listed_ev": 0.000}
{"isomer": "Cc1cnnnc1/N=C/C1CCCCCC1", "delta_h_relative_to_the_lowest_isomer_listed_ev": 1.560}
{"isomer": "c1nnc2c(n1)C[C@@H]1CCNCC[C@@H]1CC2", "delta_h_relative_to_the_lowest_isomer_listed_ev": 0.664}
{"isomer": "NN[C@@H]1CCCC[C@H]1/N=C/c1ccncc1", "delta_h_relative_to_the_lowest_isomer_listed_ev": 0.739}

C16H20N2O3S (±0.014 eV):

{"isomer": "O=C(Cc1cccnn1)[C@@]1(C(=O)[C@H]2CCCCSC2)CCO1", "delta_h_relative_to_the_lowest_isomer_listed_ev": 0.000}
{"isomer": "O=C(Cc1cccnn1)[C@@]1(C(=O)[C@@H]2CCCCSC2)CCO1", "delta_h_relative_to_the_lowest_isomer_listed_ev": 0.105}

C7H15N (±0.016 eV):

{"isomer": "C=C[C@@H](C)CN(C)C", "delta_h_relative_to_the_lowest_isomer_listed_ev": 1.000}
{"isomer": "CCN1CCCCC1", "delta_h_relative_to_the_lowest_isomer_listed_ev": 0.079}
{"isomer": "CC[C@@H](N)CC1CC1", "delta_h_relative_to_the_lowest_isomer_listed_ev": 0.748}
{"isomer": "C[C@@H](CN)C1CCC1", "delta_h_relative_to_the_lowest_isomer_listed_ev": 0.701}
{"isomer": "CCCC(=N)C(C)C", "delta_h_relative_to_the_lowest_isomer_listed_ev": 0.044}
{"isomer": "C[C@@H]1CC[C@H]1N(C)C", "delta_h_relative_to_the_lowest_isomer_listed_ev": 1.015}
{"isomer": "NCCCC1CCC1", "delta_h_relative_to_the_lowest_isomer_listed_ev": 0.781}
{"isomer": "CC(C)[C@@H]1CCCN1", "delta_h_relative_to_the_lowest_isomer_listed_ev": 0.000}

C9H9N3 (±0.02 eV):

{"isomer": "Nc1ccc2ccc(N)nc2c1", "delta_h_relative_to_the_lowest_isomer_listed_ev": 0.000}
{"isomer": "CNc1ccnc2ncccc12", "delta_h_relative_to_the_lowest_isomer_listed_ev": 0.880}
{"isomer": "Nc1ccc(-c2cnc[nH]2)cc1", "delta_h_relative_to_the_lowest_isomer_listed_ev": 0.574}
{"isomer": "C1=CN(c2ccncc2)C=CN1", "delta_h_relative_to_the_lowest_isomer_listed_ev": 2.219}

C12H20 (±0.01 eV):

{"isomer": "C1CC[C@@H]2[C@H](CC1)[C@@H]1CCC[C@@H]21", "delta_h_relative_to_the_lowest_isomer_listed_ev": 0.821}
{"isomer": "C1CC[C@@H]2[C@@H](CC1)[C@@H]1CCC[C@@H]21", "delta_h_relative_to_the_lowest_isomer_listed_ev": 0.814}
{"isomer": "C1CC[C@@H]2[C@@H](CC1)[C@@H]1CCC[C@H]21", "delta_h_relative_to_the_lowest_isomer_listed_ev": 0.000}
{"isomer": "C1CC[C@@H]2[C@@H](CC1)[C@H]1CCC[C@H]21", "delta_h_relative_to_the_lowest_isomer_listed_ev": 1.463}

C8H18OSi (±0.02 eV):

{"isomer": "C[Si](C)(C)C1(CO)CCC1", "delta_h_relative_to_the_lowest_isomer_listed_ev": 0.662}
{"isomer": "C[Si](C)(C)C1CCOCC1", "delta_h_relative_to_the_lowest_isomer_listed_ev": 0.000}

C4H7BN2O2S (±0.02 eV):

{"isomer": "NNc1csc(B(O)O)c1", "delta_h_relative_to_the_lowest_isomer_listed_ev": 1.325}
{"isomer": "CCOB(O)c1ncsn1", "delta_h_relative_to_the_lowest_isomer_listed_ev": 0.631}
{"isomer": "CSc1nc(B(O)O)c[nH]1", "delta_h_relative_to_the_lowest_isomer_listed_ev": 0.000}
{"isomer": "C#CCNC(=S)NB(O)O", "delta_h_relative_to_the_lowest_isomer_listed_ev": 0.832}
{"isomer": "OB(O)CNc1cncs1", "delta_h_relative_to_the_lowest_isomer_listed_ev": 0.854}

C13H19N (±0.01 eV):

{"isomer": "NC[C@@H]1CCC[C@H](c2ccccc2)C1", "delta_h_relative_to_the_lowest_isomer_listed_ev": 0.000}
{"isomer": "NC[C@@H]1CCC[C@@H](c2ccccc2)C1", "delta_h_relative_to_the_lowest_isomer_listed_ev": 0.075}